Conformers (computed, isolated molecules, atoms numbered as in the SMILES, hydrogens last, ±0.4 kJ/mol)

N#C[C@@H]1NCC[C@@H]1Cc1cccc2c1CC[C@H](B(O)O)N2

conformer	shape	ΔE (kJ/mol)
1	C6-C7-C8-C9 -176°; C7-C8-C9-C10 -54°; C16-C17-B18-O19 83°; C17-B18-O19-H39 4°; C17-B18-O20-H40 0°	0.00
2	C6-C7-C8-C9 65°; C7-C8-C9-C10 -95°; C16-C17-B18-O19 83°; C17-B18-O19-H39 4°; C17-B18-O20-H40 0°	1.70
3	C6-C7-C8-C9 179°; C7-C8-C9-C10 99°; C16-C17-B18-O19 40°; C17-B18-O19-H39 177°; C17-B18-O20-H40 -179°	5.76

N#C[C@@H]1NCC[C@H]1Cc1cccc2c1CC[C@@H](B(O)O)N2

conformer	shape	ΔE (kJ/mol)
1	C6-C7-C8-C9 175°; C7-C8-C9-C10 74°; C16-C17-B18-O19 95°; C17-B18-O19-H39 0°; C17-B18-O20-H40 -4°	0.00
2	C6-C7-C8-C9 -179°; C7-C8-C9-C10 72°; C16-C17-B18-O19 102°; C17-B18-O19-H39 -5°; C17-B18-O20-H40 178°; hydrogen bond O19-H···N1 2.22 Å	2.19
3	C6-C7-C8-C9 -170°; C7-C8-C9-C10 74°; C16-C17-B18-O19 146°; C17-B18-O19-H39 -160°; C17-B18-O20-H40 177°; hydrogen bond O19-H···N1 2.29 Å	7.47
4	C6-C7-C8-C9 -167°; C7-C8-C9-C10 78°; C16-C17-B18-O19 94°; C17-B18-O19-H39 0°; C17-B18-O20-H40 -4°	12.88
5	C6-C7-C8-C9 55°; C7-C8-C9-C10 85°; C16-C17-B18-O19 121°; C17-B18-O19-H39 180°; C17-B18-O20-H40 -180°	18.50

N#C[C@@H]1NCC[C@H]1Cc1cccc2c1CC[C@H](B(O)O)N2

conformer	shape	ΔE (kJ/mol)
1	C6-C7-C8-C9 167°; C7-C8-C9-C10 -103°; C16-C17-B18-O19 -151°; C17-B18-O19-H39 167°; C17-B18-O20-H40 -173°	0.00
2	C6-C7-C8-C9 -70°; C7-C8-C9-C10 96°; C16-C17-B18-O19 31°; C17-B18-O19-H39 -4°; C17-B18-O20-H40 -179°	4.43
3	C6-C7-C8-C9 -74°; C7-C8-C9-C10 96°; C16-C17-B18-O19 -149°; C17-B18-O19-H39 -178°; C17-B18-O20-H40 -5°	6.32
4	C6-C7-C8-C9 -67°; C7-C8-C9-C10 -73°; C16-C17-B18-O19 83°; C17-B18-O19-H39 5°; C17-B18-O20-H40 -1°	11.21
5	C6-C7-C8-C9 57°; C7-C8-C9-C10 85°; C16-C17-B18-O19 83°; C17-B18-O19-H39 4°; C17-B18-O20-H40 0°	14.42